Molecules in contact (calculated, isolated molecules, best geometry found, against the relaxed molecules far apart, machine-learned potential, ±0.004 eV)

{"pair": "CSCC(N)=O with Fc1ccccc1", "binding_energy_ev": 0.260, "closest_contact": "H···F 2.36 Å"}
{"pair": "CO[C@@H](C)C#N with Cc1ccccc1", "binding_energy_ev": 0.237, "closest_contact": "H···H 2.43 Å"}